Enthalpies of isomers of C9H10S, computed (gas phase, 298.15 K, ±0.5 kcal/mol)

isomer,relative enthalpy (kcal/mol)
C/C=C/c1cccc(S)c1,0.0
Sc1ccccc1C1CC1,9.5